**Torsional energies, computed (gas phase, the rest relaxed at each angle, atoms numbered as in the SMILES, hydrogens last, ±0.004 eV)**

CC[S@@](C)=O:

C1-C2-S3-C4 angle (degrees)	relative energy (eV)
0	0.222
30	0.147
60	0.041
90	0.062
120	0.143
150	0.087
180	0.000
210	0.049
240	0.142
270	0.069
300	0.023
330	0.116

C#C/C(O)=C/C(C)=O:

C3-C5-C6-C7 angle (degrees)	relative energy (eV)
0	0.489
30	0.535
60	0.663
90	0.684
120	0.366
150	0.094
180	0.000
210	0.094
240	0.366
270	0.684
300	0.663
330	0.535

CC(C)[C@@H]1CCCC1=O:

C1-C2-C4-C5 angle (degrees)	relative energy (eV)
0	0.315
30	0.217
60	0.057
90	0.082
120	0.207
150	0.149
180	0.041
210	0.070
240	0.148
270	0.048
300	0.000
330	0.133

FC(F)[C@@H]1C=CC2=CC=C[C@@H]21:

F1-C2-C4-C5 angle (degrees)	relative energy (eV)
0	0.207
30	0.124
60	0.067
90	0.226
120	0.370
150	0.242
180	0.086
210	0.185
240	0.293
270	0.137
300	0.000
330	0.094

C=CC(N)=O:

C1-C2-C3-N4 angle (degrees)	relative energy (eV)
0	0.059
30	0.050
60	0.109
90	0.187
120	0.152
150	0.045
180	0.000
210	0.045
240	0.152
270	0.187
300	0.109
330	0.050